**Tautomeric equilibria, computed (gas phase, 298.15 K, ±0.6 kcal/mol)**

| tautomer A | tautomer B | ΔH (A to B) (kcal/mol) | ΔG (A to B) (kcal/mol) |
| --- | --- | --- | --- |
| CC(C)(C)N1CCOC(C(N)=O)C1 | CC(C)(C)N1CCOC(=C(N)O)C1 | 26.6 | 26.1 |
| CC(C)(C)N1CCOC(C(N)=O)C1 | CC(C)(C)N1CCOC(C(=N)O)C1 | 12.7 | 13.1 |
| O=C(O)C1CCCC1Br | OC(O)=C1CCCC1Br | 20.5 | 20.5 |